**Vibrations (calculated, isolated molecules, harmonic)**

COc1cc(O[C@@H]([C@@H](N)c2ncn(C#N)n2)[Si](C)(C)C)nnn1, C12H18N8O2Si:

Frequencies (harmonic, cm-1): 20, 25, 33, 42, 48, 88, 89, 98, 118, 127, 136, 147, 156, 157, 168, 173, 180, 193, 209, 214, 227, 234, 244, 250, 261, 282, 306, 328, 419, 434, 476, 479, 488, 547, 566, 602, 610, 618, 621, 641, 683, 696, 701, 704, 728, 757, 770, 776, 785, 820, 834, 865, 870, 872, 872, 890, 927, 943, 994, 1016, 1018, 1036, 1044, 1058, 1090, 1148, 1178, 1184, 1195, 1215, 1232, 1243, 1258, 1264, 1284, 1286, 1292, 1294, 1354, 1380, 1383, 1412, 1421, 1440, 1456, 1462, 1464, 1468, 1472, 1480, 1482, 1497, 1503, 1510, 1566, 1573, 1630, 1671, 2315, 3027, 3028, 3030, 3057, 3066, 3078, 3104, 3106, 3109, 3120, 3121, 3138, 3151, 3179, 3235, 3270, 3494, 3576
Zero-point energy: 196.9 kcal/mol
Entropy at 298.15 K (vibrations below 60 cm^-1 counted as 60): 699.4 J/(mol K)
Rotational constants (GHz): 0.278, 0.199, 0.130

COc1cc(O[C@@H](C)[C@@H](Cl)C(N)=O)ncn1, C9H12ClN3O3:

Frequencies (harmonic, cm-1): 25, 42, 45, 62, 87, 122, 152, 177, 194, 219, 224, 246, 255, 258, 292, 306, 384, 416, 439, 481, 485, 527, 555, 603, 637, 686, 714, 716, 780, 794, 850, 857, 871, 906, 964, 996, 998, 1005, 1064, 1069, 1107, 1137, 1171, 1185, 1201, 1212, 1256, 1285, 1295, 1324, 1353, 1361, 1388, 1398, 1418, 1442, 1489, 1494, 1496, 1509, 1510, 1518, 1607, 1616, 1648, 1765, 3052, 3063, 3105, 3117, 3134, 3145, 3152, 3174, 3189, 3239, 3606, 3745
Zero-point energy: 136.4 kcal/mol
Entropy at 298.15 K (vibrations below 60 cm^-1 counted as 60): 537.4 J/(mol K)
Rotational constants (GHz): 0.926, 0.232, 0.224

COc1cc(OC(F)(F)F)ccc1C, C9H9F3O2:

Frequencies (harmonic, cm-1): 14, 67, 103, 128, 142, 154, 194, 204, 271, 284, 327, 331, 374, 440, 470, 498, 524, 553, 619, 622, 630, 698, 719, 782, 785, 809, 854, 884, 948, 1001, 1024, 1068, 1079, 1168, 1183, 1188, 1211, 1227, 1228, 1256, 1295, 1304, 1323, 1363, 1422, 1457, 1486, 1491, 1507, 1507, 1517, 1551, 1646, 1669, 3027, 3043, 3097, 3108, 3132, 3162, 3185, 3233, 3245
Zero-point energy: 107.0 kcal/mol
Entropy at 298.15 K (vibrations below 60 cm^-1 counted as 60): 470.2 J/(mol K)
Rotational constants (GHz): 1.430, 0.365, 0.308

COc1cc(OC)c2c(B(O)O[C@@H](O)OC)cc3c(c2c1)CCO3, C16H19BO7:

Frequencies (harmonic, cm-1): 18, 26, 45, 60, 72, 78, 102, 108, 119, 132, 143, 156, 164, 188, 193, 209, 217, 224, 252, 265, 282, 290, 305, 320, 325, 338, 373, 413, 445, 491, 506, 525, 535, 558, 601, 603, 612, 634, 639, 656, 671, 695, 702, 748, 756, 796, 820, 834, 842, 870, 884, 944, 963, 971, 994, 1021, 1032, 1057, 1060, 1079, 1083, 1112, 1129, 1172, 1182, 1183, 1188, 1191, 1204, 1213, 1218, 1222, 1232, 1247, 1250, 1261, 1287, 1299, 1333, 1360, 1367, 1374, 1395, 1408, 1411, 1432, 1455, 1459, 1475, 1484, 1494, 1497, 1498, 1503, 1504, 1509, 1518, 1519, 1522, 1527, 1560, 1630, 1649, 1673, 3009, 3022, 3027, 3035, 3053, 3081, 3090, 3091, 3091, 3098, 3137, 3154, 3158, 3158, 3186, 3217, 3229, 3809, 3890
Zero-point energy: 215.5 kcal/mol
Entropy at 298.15 K (vibrations below 60 cm^-1 counted as 60): 668.2 J/(mol K)
Rotational constants (GHz): 0.311, 0.169, 0.118

COc1cc(OC[C@@H]2CC[C@@H]3CCCCC[C@H]3C2)oc1C=O, C18H26O4:

Frequencies (harmonic, cm-1): 13, 18, 35, 61, 74, 81, 107, 127, 134, 141, 174, 185, 211, 219, 232, 260, 260, 267, 309, 319, 348, 351, 380, 392, 430, 440, 464, 473, 505, 519, 549, 590, 654, 672, 677, 693, 720, 748, 749, 766, 804, 840, 858, 865, 878, 907, 945, 954, 969, 977, 989, 996, 1002, 1022, 1036, 1049, 1053, 1057, 1081, 1090, 1111, 1125, 1127, 1143, 1149, 1160, 1184, 1185, 1200, 1209, 1232, 1241, 1241, 1248, 1266, 1284, 1300, 1312, 1316, 1316, 1319, 1339, 1351, 1358, 1370, 1375, 1380, 1388, 1389, 1395, 1397, 1400, 1409, 1413, 1424, 1438, 1462, 1482, 1485, 1491, 1492, 1496, 1500, 1506, 1507, 1512, 1513, 1519, 1524, 1604, 1654, 1717, 2960, 2969, 2994, 3001, 3009, 3016, 3017, 3022, 3025, 3027, 3030, 3034, 3041, 3049, 3051, 3055, 3059, 3064, 3065, 3071, 3079, 3087, 3108, 3116, 3170, 3290
Zero-point energy: 263.2 kcal/mol
Entropy at 298.15 K (vibrations below 60 cm^-1 counted as 60): 626.8 J/(mol K)
Rotational constants (GHz): 0.522, 0.117, 0.106

COc1cc(OC[C@@H]2CC[C@H]3CCCCC[C@@H]3C2)oc1C=O, C18H26O4:

Frequencies (harmonic, cm-1): 12, 17, 28, 61, 73, 103, 108, 122, 138, 145, 160, 191, 197, 223, 228, 260, 269, 284, 310, 324, 348, 362, 390, 398, 429, 433, 443, 482, 504, 527, 552, 585, 600, 643, 671, 694, 712, 749, 750, 768, 805, 856, 862, 870, 881, 900, 938, 954, 966, 972, 991, 1000, 1002, 1038, 1044, 1051, 1054, 1067, 1085, 1091, 1114, 1132, 1141, 1144, 1149, 1162, 1181, 1184, 1199, 1212, 1231, 1237, 1242, 1262, 1270, 1292, 1301, 1308, 1314, 1316, 1324, 1327, 1347, 1360, 1362, 1372, 1385, 1388, 1392, 1393, 1400, 1402, 1407, 1410, 1418, 1432, 1462, 1482, 1484, 1490, 1492, 1495, 1499, 1504, 1506, 1507, 1513, 1514, 1524, 1603, 1652, 1715, 2962, 2970, 2983, 2994, 3002, 3006, 3015, 3016, 3021, 3025, 3030, 3034, 3034, 3049, 3052, 3062, 3065, 3067, 3069, 3070, 3071, 3078, 3108, 3128, 3169, 3288
Zero-point energy: 263.1 kcal/mol
Entropy at 298.15 K (vibrations below 60 cm^-1 counted as 60): 625.0 J/(mol K)
Rotational constants (GHz): 0.466, 0.124, 0.116